**Computed effects of one substituent (isolated molecules, 298.15 K, machine-learned potential, ±0.5 kcal/mol)**

**Bond dissociation enthalpy**

substituent: molecule; product; bond dissociation enthalpy (kcal/mol)
H: O=CCCO; O=CC[CH]O + [H]; 95.0
fluoro: O=CC(F)CO; O=CC(F)[CH]O + [H]; 95.4
methyl: CC(C=O)CO; CC([CH]O)C=O + [H]; 96.2
carboxymethyl: O=CC(CO)CC(=O)O; O=CC([CH]O)CC(=O)O + [H]; 92.7
dimethylamino: CN(C)C(C=O)CO; CN(C)C([CH]O)C=O + [H]; 92.0
4-pyridyl: O=CC(CO)c1ccncc1; O=CC([CH]O)c1ccncc1 + [H]; 95.3
acetyl: CC(=O)C(C=O)CO; CC(=O)C([CH]O)C=O + [H]; 94.3
2-hydroxyethyl: O=CC(CO)CCO; O=CC([CH]O)CCO + [H]; 95.0

**Deprotonation enthalpy**

substituent: molecule; product; deprotonation enthalpy (kcal/mol)
carboxy: CC(CBr)CC(=O)O; CC([CH-]C(=O)O)CBr; 358.0
formyl: CC(CBr)CC=O; CC([CH-]C=O)CBr; 353.4
nitro: CC(CBr)C[N+](=O)[O-]; CC([CH-][N+](=O)[O-])CBr; 346.5
acetyl: CC(=O)CC(C)CBr; CC(=O)[CH-]C(C)CBr; 356.2
methoxycarbonyl: COC(=O)CC(C)CBr; COC(=O)[CH-]C(C)CBr; 360.8
cyano: CC(CBr)CC#N; CC([CH-]C#N)CBr; 362.3
methylsulfonyl: CC(CBr)CS(C)(=O)=O; CC([CH-]S(C)(=O)=O)CBr; 357.8
carbamoyl: CC(CBr)CC(N)=O; CC([CH-]C(N)=O)CBr; 363.9

**Proton affinity**

substituent: molecule; product; proton affinity (kcal/mol)
acetamido: CCN1CCC(NC(C)=O)CC1=O; CCN1CCC(NC(C)=O)CC1=[OH+]; 226.7
H: CCN1CCCCC1=O; CCN1CCCCC1=[OH+]; 223.6
cyclopropyl: CCN1CCC(C2CC2)CC1=O; CCN1CCC(C2CC2)CC1=[OH+]; 224.6
methylsulfonyl: CCN1CCC(S(C)(=O)=O)CC1=O; CCN1CCC(S(C)(=O)=O)CC1=[OH+]; 220.8
bromo: CCN1CCC(Br)CC1=O; CCN1CCC(Br)CC1=[OH+]; 219.7
nitro: CCN1CCC([N+](=O)[O-])CC1=O; CCN1CCC([N+](=O)[O-])CC1=[OH+]; 216.3
methyl: CCN1CCC(C)CC1=O; CCN1CCC(C)CC1=[OH+]; 224.3
benzyl: CCN1CCC(Cc2ccccc2)CC1=O; CCN1CCC(Cc2ccccc2)CC1=[OH+]; 225.8